# Enthalpies of homolysis of C#CCN(C=O)CSC, calculated (gas phase, 298.15 K, machine-learned potential, ±0.02 eV)

| bond | radicals formed | enthalpy of homolysis (eV) |
| --- | --- | --- |
| C-C | [C]#C + [CH2]N(C=O)CSC | 5.064 |
| C-N | C#C[CH2] + CSC[N]C=O | 3.472 |
| C-N | C#CC[N]CSC + formyl radical, [CH]=O | 4.106 |
| C-N | C#CC[N]C=O + [CH2]SC | 3.832 |
| C-S | C#CCN([CH2])C=O + C[S] | 2.963 |
| C-S | C#CCN(C=O)C[S] + methyl radical, [CH3] | 3.265 |
| C-H | [C]#CCN(C=O)CSC + hydrogen atom, [H] | 5.789 |
| C-H | C#C[CH]N(C=O)CSC + hydrogen atom, [H] | 3.622 |
| C-H | C#CCN([C]=O)CSC + hydrogen atom, [H] | 4.095 |
| C-H | C#CCN([CH]SC)C=O + hydrogen atom, [H] | 4.038 |
| C-H | C#CCN(C=O)CS[CH2] + hydrogen atom, [H] | 4.112 |